**Bond strengths, calculated (isolated molecules, 298.15 K, ±0.6 kcal/mol)**

COc1ccc(CC([SiH3])Cl)cc1:

{"bond": "C-O", "radicals_formed": "methyl radical, [CH3] + [O]c1ccc(CC([SiH3])Cl)cc1", "bond_dissociation_enthalpy_kcal_per_mol": 64.8}
{"bond": "C-O", "radicals_formed": "methoxy radical, C[O] + [SiH3]C(Cl)Cc1cc[c]cc1", "bond_dissociation_enthalpy_kcal_per_mol": 102.1}
{"bond": "C-C", "radicals_formed": "COc1cc[c]cc1 + [CH2]C([SiH3])Cl", "bond_dissociation_enthalpy_kcal_per_mol": 102.6}
{"bond": "C-C", "radicals_formed": "[CH2]c1ccc(OC)cc1 + [SiH3][CH]Cl", "bond_dissociation_enthalpy_kcal_per_mol": 71.8}
{"bond": "C-Si", "radicals_formed": "COc1ccc(C[CH]Cl)cc1 + [SiH3]", "bond_dissociation_enthalpy_kcal_per_mol": 81.7}
{"bond": "C-Cl", "radicals_formed": "COc1ccc(C[CH][SiH3])cc1 + chlorine atom, [Cl]", "bond_dissociation_enthalpy_kcal_per_mol": 81.5}
{"bond": "C-H", "radicals_formed": "[CH2]Oc1ccc(CC([SiH3])Cl)cc1 + hydrogen atom, [H]", "bond_dissociation_enthalpy_kcal_per_mol": 97.8}
{"bond": "C-H", "radicals_formed": "COc1[c]cc(CC([SiH3])Cl)cc1 + hydrogen atom, [H]", "bond_dissociation_enthalpy_kcal_per_mol": 112.7}
{"bond": "C-H", "radicals_formed": "COc1c[c]c(CC([SiH3])Cl)cc1 + hydrogen atom, [H]", "bond_dissociation_enthalpy_kcal_per_mol": 112.4}
{"bond": "C-H", "radicals_formed": "COc1ccc([CH]C([SiH3])Cl)cc1 + hydrogen atom, [H]", "bond_dissociation_enthalpy_kcal_per_mol": 87.1}
{"bond": "C-H", "radicals_formed": "COc1ccc(C[C]([SiH3])Cl)cc1 + hydrogen atom, [H]", "bond_dissociation_enthalpy_kcal_per_mol": 92.3}
{"bond": "Si-H", "radicals_formed": "COc1ccc(CC([SiH2])Cl)cc1 + hydrogen atom, [H]", "bond_dissociation_enthalpy_kcal_per_mol": 92.0}

C#Cc1cc(N)cc(OC)c1:

{"bond": "C-C", "radicals_formed": "[C]#C + COc1c[c]cc(N)c1", "bond_dissociation_enthalpy_kcal_per_mol": 139.5}
{"bond": "C-N", "radicals_formed": "C#Cc1c[c]cc(OC)c1 + amino radical, [NH2]", "bond_dissociation_enthalpy_kcal_per_mol": 104.6}
{"bond": "C-O", "radicals_formed": "C#Cc1c[c]cc(N)c1 + methoxy radical, C[O]", "bond_dissociation_enthalpy_kcal_per_mol": 102.1}
{"bond": "C-O", "radicals_formed": "C#Cc1cc(N)cc([O])c1 + methyl radical, [CH3]", "bond_dissociation_enthalpy_kcal_per_mol": 65.6}
{"bond": "C-H", "radicals_formed": "[C]#Cc1cc(N)cc(OC)c1 + hydrogen atom, [H]", "bond_dissociation_enthalpy_kcal_per_mol": 129.8}
{"bond": "C-H", "radicals_formed": "C#Cc1[c]c(N)cc(OC)c1 + hydrogen atom, [H]", "bond_dissociation_enthalpy_kcal_per_mol": 115.4}
{"bond": "N-H", "radicals_formed": "C#Cc1cc([NH])cc(OC)c1 + hydrogen atom, [H]", "bond_dissociation_enthalpy_kcal_per_mol": 91.3}
{"bond": "C-H", "radicals_formed": "C#Cc1cc(N)[c]c(OC)c1 + hydrogen atom, [H]", "bond_dissociation_enthalpy_kcal_per_mol": 114.0}
{"bond": "C-H", "radicals_formed": "C#Cc1cc(N)cc(O[CH2])c1 + hydrogen atom, [H]", "bond_dissociation_enthalpy_kcal_per_mol": 97.8}
{"bond": "C-H", "radicals_formed": "C#Cc1[c]c(OC)cc(N)c1 + hydrogen atom, [H]", "bond_dissociation_enthalpy_kcal_per_mol": 114.9}

C=CC(CO)NC=CC(C)=O:

{"bond": "C-C", "radicals_formed": "vinyl radical, [CH]=C + CC(=O)C=CN[CH]CO", "bond_dissociation_enthalpy_kcal_per_mol": 91.2}
{"bond": "C-C", "radicals_formed": "C=C[CH]NC=CC(C)=O + [CH2]O", "bond_dissociation_enthalpy_kcal_per_mol": 65.0}
{"bond": "C-O", "radicals_formed": "[CH2]C(C=C)NC=CC(C)=O + hydroxyl radical, [OH]", "bond_dissociation_enthalpy_kcal_per_mol": 96.0}
{"bond": "C-N", "radicals_formed": "C=C[CH]CO + CC(=O)C=C[NH]", "bond_dissociation_enthalpy_kcal_per_mol": 66.6}
{"bond": "C-N", "radicals_formed": "C=CC([NH])CO + [CH]=CC(C)=O", "bond_dissociation_enthalpy_kcal_per_mol": 108.3}
{"bond": "C-C", "radicals_formed": "[CH]=CNC(C=C)CO + acetyl radical, C[C]=O", "bond_dissociation_enthalpy_kcal_per_mol": 106.0}
{"bond": "C-C", "radicals_formed": "C=CC(CO)NC=C[C]=O + methyl radical, [CH3]", "bond_dissociation_enthalpy_kcal_per_mol": 85.6}
{"bond": "C-H", "radicals_formed": "[CH]=CC(CO)NC=CC(C)=O + hydrogen atom, [H]", "bond_dissociation_enthalpy_kcal_per_mol": 111.2}
{"bond": "C-H", "radicals_formed": "C=[C]C(CO)NC=CC(C)=O + hydrogen atom, [H]", "bond_dissociation_enthalpy_kcal_per_mol": 109.4}
{"bond": "C-H", "radicals_formed": "C=C[C](CO)NC=CC(C)=O + hydrogen atom, [H]", "bond_dissociation_enthalpy_kcal_per_mol": 84.7}
{"bond": "C-H", "radicals_formed": "C=CC([CH]O)NC=CC(C)=O + hydrogen atom, [H]", "bond_dissociation_enthalpy_kcal_per_mol": 95.2}
{"bond": "O-H", "radicals_formed": "C=CC(C[O])NC=CC(C)=O + hydrogen atom, [H]", "bond_dissociation_enthalpy_kcal_per_mol": 106.8}
{"bond": "N-H", "radicals_formed": "C=CC(CO)[N]C=CC(C)=O + hydrogen atom, [H]", "bond_dissociation_enthalpy_kcal_per_mol": 91.9}
{"bond": "C-H", "radicals_formed": "C=CC(CO)N[C]=CC(C)=O + hydrogen atom, [H]", "bond_dissociation_enthalpy_kcal_per_mol": 109.1}
{"bond": "C-H", "radicals_formed": "C=CC(CO)NC=[C]C(C)=O + hydrogen atom, [H]", "bond_dissociation_enthalpy_kcal_per_mol": 115.1}
{"bond": "C-H", "radicals_formed": "[CH2]C(=O)C=CNC(C=C)CO + hydrogen atom, [H]", "bond_dissociation_enthalpy_kcal_per_mol": 95.6}

C=C(C#CC)COC=CS(C)(=O)=O:

{"bond": "C-C", "radicals_formed": "C=[C]COC=CS(C)(=O)=O + [C]#CC", "bond_dissociation_enthalpy_kcal_per_mol": 136.7}
{"bond": "C-C", "radicals_formed": "[C]#CC(=C)COC=CS(C)(=O)=O + methyl radical, [CH3]", "bond_dissociation_enthalpy_kcal_per_mol": 124.6}
{"bond": "C-C", "radicals_formed": "C=[C]C#CC + [CH2]OC=CS(C)(=O)=O", "bond_dissociation_enthalpy_kcal_per_mol": 90.5}
{"bond": "C-O", "radicals_formed": "[CH2]C(=C)C#CC + CS(=O)(=O)C=C[O]", "bond_dissociation_enthalpy_kcal_per_mol": 58.5}
{"bond": "C-O", "radicals_formed": "C=C(C#CC)C[O] + [CH]=CS(C)(=O)=O", "bond_dissociation_enthalpy_kcal_per_mol": 102.7}
{"bond": "C-S", "radicals_formed": "[CH]=COCC(=C)C#CC + C[S](=O)=O", "bond_dissociation_enthalpy_kcal_per_mol": 84.3}
{"bond": "C-S", "radicals_formed": "C=C(C#CC)COC=C[S](=O)=O + methyl radical, [CH3]", "bond_dissociation_enthalpy_kcal_per_mol": 72.2}
{"bond": "C-H", "radicals_formed": "[CH]=C(C#CC)COC=CS(C)(=O)=O + hydrogen atom, [H]", "bond_dissociation_enthalpy_kcal_per_mol": 113.7}
{"bond": "C-H", "radicals_formed": "[CH2]C#CC(=C)COC=CS(C)(=O)=O + hydrogen atom, [H]", "bond_dissociation_enthalpy_kcal_per_mol": 88.5}
{"bond": "C-H", "radicals_formed": "C=C(C#CC)[CH]OC=CS(C)(=O)=O + hydrogen atom, [H]", "bond_dissociation_enthalpy_kcal_per_mol": 86.0}
{"bond": "C-H", "radicals_formed": "C=C(C#CC)CO[C]=CS(C)(=O)=O + hydrogen atom, [H]", "bond_dissociation_enthalpy_kcal_per_mol": 109.9}
{"bond": "C-H", "radicals_formed": "C=C(C#CC)COC=[C]S(C)(=O)=O + hydrogen atom, [H]", "bond_dissociation_enthalpy_kcal_per_mol": 113.5}
{"bond": "C-H", "radicals_formed": "[CH2]S(=O)(=O)C=COCC(=C)C#CC + hydrogen atom, [H]", "bond_dissociation_enthalpy_kcal_per_mol": 103.9}

CC(=O)NCC(=O)NCc1ccc(C#N)cc1:

{"bond": "C-C", "radicals_formed": "methyl radical, [CH3] + N#Cc1ccc(CNC(=O)CN[C]=O)cc1", "bond_dissociation_enthalpy_kcal_per_mol": 91.5}
{"bond": "C-N", "radicals_formed": "acetyl radical, C[C]=O + N#Cc1ccc(CNC(=O)C[NH])cc1", "bond_dissociation_enthalpy_kcal_per_mol": 96.8}
{"bond": "C-N", "radicals_formed": "CC([NH])=O + [CH2]C(=O)NCc1ccc(C#N)cc1", "bond_dissociation_enthalpy_kcal_per_mol": 95.1}
{"bond": "C-C", "radicals_formed": "[CH2]NC(C)=O + N#Cc1ccc(CN[C]=O)cc1", "bond_dissociation_enthalpy_kcal_per_mol": 85.2}
{"bond": "C-N", "radicals_formed": "CC(=O)NC[C]=O + N#Cc1ccc(C[NH])cc1", "bond_dissociation_enthalpy_kcal_per_mol": 101.0}
{"bond": "C-N", "radicals_formed": "CC(=O)NCC([NH])=O + [CH2]c1ccc(C#N)cc1", "bond_dissociation_enthalpy_kcal_per_mol": 85.8}
{"bond": "C-C", "radicals_formed": "[CH2]NC(=O)CNC(C)=O + N#Cc1cc[c]cc1", "bond_dissociation_enthalpy_kcal_per_mol": 97.1}
{"bond": "C-C", "radicals_formed": "CC(=O)NCC(=O)NCc1cc[c]cc1 + [C]#N", "bond_dissociation_enthalpy_kcal_per_mol": 134.0}
{"bond": "C-H", "radicals_formed": "[CH2]C(=O)NCC(=O)NCc1ccc(C#N)cc1 + hydrogen atom, [H]", "bond_dissociation_enthalpy_kcal_per_mol": 98.7}
{"bond": "N-H", "radicals_formed": "CC(=O)[N]CC(=O)NCc1ccc(C#N)cc1 + hydrogen atom, [H]", "bond_dissociation_enthalpy_kcal_per_mol": 109.4}
{"bond": "C-H", "radicals_formed": "CC(=O)N[CH]C(=O)NCc1ccc(C#N)cc1 + hydrogen atom, [H]", "bond_dissociation_enthalpy_kcal_per_mol": 86.1}
{"bond": "N-H", "radicals_formed": "CC(=O)NCC(=O)[N]Cc1ccc(C#N)cc1 + hydrogen atom, [H]", "bond_dissociation_enthalpy_kcal_per_mol": 111.1}
{"bond": "C-H", "radicals_formed": "CC(=O)NCC(=O)N[CH]c1ccc(C#N)cc1 + hydrogen atom, [H]", "bond_dissociation_enthalpy_kcal_per_mol": 80.3}
{"bond": "C-H", "radicals_formed": "CC(=O)NCC(=O)NCc1[c]cc(C#N)cc1 + hydrogen atom, [H]", "bond_dissociation_enthalpy_kcal_per_mol": 113.4}
{"bond": "C-H", "radicals_formed": "CC(=O)NCC(=O)NCc1c[c]c(C#N)cc1 + hydrogen atom, [H]", "bond_dissociation_enthalpy_kcal_per_mol": 114.3}

FC(F)(F)c1ccc(-c2ccon2)cc1:

{"bond": "C-F", "radicals_formed": "fluorine atom, [F] + F[C](F)c1ccc(-c2ccon2)cc1", "bond_dissociation_enthalpy_kcal_per_mol": 117.8}
{"bond": "C-C", "radicals_formed": "F[C](F)F + [c]1ccc(-c2ccon2)cc1", "bond_dissociation_enthalpy_kcal_per_mol": 110.4}
{"bond": "C-C", "radicals_formed": "FC(F)(F)c1cc[c]cc1 + [c]1ccon1", "bond_dissociation_enthalpy_kcal_per_mol": 123.5}
{"bond": "C-H", "radicals_formed": "FC(F)(F)c1[c]cc(-c2ccon2)cc1 + hydrogen atom, [H]", "bond_dissociation_enthalpy_kcal_per_mol": 114.3}
{"bond": "C-H", "radicals_formed": "FC(F)(F)c1c[c]c(-c2ccon2)cc1 + hydrogen atom, [H]", "bond_dissociation_enthalpy_kcal_per_mol": 113.1}
{"bond": "C-H", "radicals_formed": "FC(F)(F)c1ccc(-c2[c]con2)cc1 + hydrogen atom, [H]", "bond_dissociation_enthalpy_kcal_per_mol": 121.0}
{"bond": "C-H", "radicals_formed": "FC(F)(F)c1ccc(-c2c[c]on2)cc1 + hydrogen atom, [H]", "bond_dissociation_enthalpy_kcal_per_mol": 119.0}